## Calculated proton affinities of CC(=O)NCOC=CN(C)C (isolated molecules, 298.15 K, machine-learned potential, ±0.5 kcal/mol)

| ion formed | atom | proton affinity (kcal/mol) |
| --- | --- | --- |
| CC(=O)NCOC=C[NH+](C)C | N | 230.2 |
| CC(=[OH+])NCOC=CN(C)C | O | 220.6 |